**Reaction thermochemistry, computed (gas phase, 298.15 K, ±3 kJ/mol)**

reaction: type | heat of reaction (kJ/mol)
CN(C)CC=Cc1cccc(C=O)c1 + hydrogen peroxide, OO = CN(C)CC=Cc1cccc(C(=O)O)c1 + water, O: oxidation of the C(=O)-H group with hydrogen peroxide | -365
CN(C)CC=Cc1cccc(C=O)c1 + water, O = CN(C)CCC(O)c1cccc(C=O)c1: addition of water to the C=C bond | -45
CN(C)CC=Cc1cccc(CN)c1 + chlorine, ClCl = CN(CCl)CC=Cc1cccc(CN)c1 + hydrogen chloride, Cl: chlorination of a saturated carbon | -141
CN(C)CC=Cc1cccc(CN)c1 + hydrogen bromide, Br = CN(C)CC(Br)Cc1cccc(CN)c1: addition of hydrogen bromide to the C=C bond | -62